Conformers of C#Cc1ccc2ccc(C(C)=O)cc2n1 (computed, isolated molecules, atoms numbered as in the SMILES, hydrogens last, ±0.1 kcal/mol)

| conformer | shape | energy above the lowest (kcal/mol) |
| --- | --- | --- |
| 1 | C8-C9-C10-C11 -179° | 0.00 |
| 2 | C8-C9-C10-C11 -1° | 1.54 |